**Deprotonation enthalpies (computed, isolated molecules, 298.15 K, ±2 kJ/mol)**

Cc1nnn(B(O)O)c1O

ion formed	atom	deprotonation enthalpy (kJ/mol)
Cc1nnn(B([O-])O)c1O	O	1361
Cc1nnn(B(O)O)c1[O-]	O	1398

Cc1nnn(C=NO)c1N

ion formed	atom	deprotonation enthalpy (kJ/mol)
Cc1nnn(C=N[O-])c1N	O	1417
Cc1nnn(C=NO)c1[NH-]	N	1426

Cc1nnncc1CN

ion formed	atom	deprotonation enthalpy (kJ/mol)
Cc1nnncc1C[NH-]	N	1562

Cc1nnoc1C(=O)c1cccc2[nH]nnc12

ion formed	atom	deprotonation enthalpy (kJ/mol)
Cc1nnoc1C(=O)c1cccc2[n-]nnc12	N	1343